Calculated reaction thermochemistry (gas phase, 298.15 K, from a machine-learned potential, ±3 kJ/mol)

| reaction | type | heat of reaction (kJ/mol) | ΔG (kJ/mol) |
| --- | --- | --- | --- |
| COC1CN(C#N)CCO1 + ClCl -> COC1OCCN(C#N)C1Cl + Cl | chlorination of a saturated carbon | -119 | -116 |